Electron affinities of radicals (calculated, isolated molecules, 298.15 K, machine-learned potential, ±1.9 kJ/mol):

radical	anion	electron affinity (kJ/mol)
[NH]c1c[nH]c(C2CC2)n1	[NH-]c1c[nH]c(C2CC2)n1	84
NC1=C[N]C(C2CC2)=N1	Nc1c[n-]c(C2CC2)n1	175
[NH]c1c[nH]c(Cl)n1	[NH-]c1c[nH]c(Cl)n1	120
NC1=C[N]C(Cl)=N1	Nc1c[n-]c(Cl)n1	219
[NH]c1c[nH]c(S)n1	[NH-]c1c[nH]c(S)n1	112
NC1=C[N]C(S)=N1	Nc1c[n-]c(S)n1	193
Nc1c[nH]c([S])n1	Nc1c[nH]c([S-])n1	208
[NH]c1c[nH]c([N+](=O)[O-])n1	[NH-]c1c[nH]c([N+](=O)[O-])n1	205
NC1=C[N]C([N+](=O)[O-])=N1	Nc1c[n-]c([N+](=O)[O-])n1	288
[NH]c1c[nH]cn1	[NH-]c1c[nH]cn1	90
NC1=C[N]C=N1	Nc1c[n-]cn1	187
[NH]c1nc(C(F)(F)F)c[nH]1	[NH-]c1nc(C(F)(F)F)c[nH]1	202
NC1=NC(C(F)(F)F)=C[N]1	Nc1nc(C(F)(F)F)c[n-]1	254
[NH]c1nc(C=O)c[nH]1	[NH-]c1nc(C=O)c[nH]1	199
NC1=NC(C=O)=C[N]1	Nc1nc(C=O)c[n-]1	254
[NH]c1nc(Cc2ccccc2)c[nH]1	[NH-]c1nc(Cc2ccccc2)c[nH]1	154
NC1=NC(Cc2ccccc2)=C[N]1	Nc1nc(Cc2ccccc2)c[n-]1	193